**Enthalpies of isomers of C11H12BrF4N5, computed (gas phase, 298.15 K, ±0.3 kcal/mol)**

isomer	enthalpy above the lowest of these (kcal/mol)
FC(F)(F)[C@H]1[C@@H](Br)[C@H](/N=C/c2nn[nH]n2)C[C@@H]2CC[C@@]21F	0.0
FC(F)(F)[C@H]1[C@H](Br)[C@H](/N=C/c2nn[nH]n2)C[C@H]2CC[C@]21F	0.5
FC(F)(F)[C@H]1[C@H](Br)[C@@H](/N=C/c2nn[nH]n2)C[C@@H]2CC[C@@]21F	0.6
FC(F)(F)[C@H]1[C@@H](Br)[C@@H](/N=C/c2nn[nH]n2)C[C@@H]2CC[C@]21F	11.9